Heats of reaction, computed (gas phase, 298.15 K, ±1.1 kcal/mol)

reaction	reaction enthalpy (kcal/mol)	Gibbs energy of reaction (kcal/mol)
O=S(=O)(NC1CCc2c(ncc3ccccc23)S1)C1CCSCC1 + nitric acid, O[N+](=O)[O-] → O=[N+]([O-])c1cccc2c3c(ncc12)SC(NS(=O)(=O)C1CCSCC1)CC3 + water, O	-23.0	-21.6
O=S(=O)(NC1CCc2c(ncc3ccccc23)S1)C1CCSCC1 + nitric acid, O[N+](=O)[O-] → O=[N+]([O-])c1ccc2cnc3c(c2c1)CCC(NS(=O)(=O)C1CCSCC1)S3 + water, O	-28.5	-27.6
O=S(=O)(NC1CCc2c(ncc3ccccc23)S1)C1CCSCC1 + chlorine, ClCl → O=S(=O)(NC1CCc2c(ncc3ccc(Cl)cc23)S1)C1CCSCC1 + hydrogen chloride, Cl	-29.0	-28.8
O=S(=O)(NC1CCc2c(ncc3ccccc23)S1)C1CCSCC1 + hydrogen peroxide, OO → O=S1CCC(S(=O)(=O)NC2CCc3c(ncc4ccccc34)S2)CC1 + water, O	-51.5	-50.4
O=S(=O)(NC1CNCSC1)C1(S)CCCS1 + hydrogen peroxide, OO → O=S1CNCC(NS(=O)(=O)C2(S)CCCS2)C1 + water, O	-49.5	-48.5
O=S(=O)(NC1CNCSC1)C1(S)CCCS1 + chlorine, ClCl → O=S(=O)(NC1CNCSC1)C1(S)SCCC1Cl + hydrogen chloride, Cl	-22.9	-22.4
O=S(=O)(NC1CNCSC1)C1(S)CCCS1 + chlorine, ClCl → O=S(=O)(NC1CNCSC1Cl)C1(S)CCCS1 + hydrogen chloride, Cl	-30.4	-29.9
O=S(=O)(NC1CNCSC1)C1(S)CCCS1 + hydrogen peroxide, OO → O=S1CCCC1(S)S(=O)(=O)NC1CNCSC1 + water, O	-50.6	-49.3